Reaction enthalpies from bond strengths, calculated (isolated molecules, 298.15 K, bond dissociation enthalpies in kcal/mol, ±0.5 kcal/mol):

CCCNc1cccc(C(N)=O)c1 + OO → CO + NC(=O)c1cccc(NCCO)c1: ΔH -47.4 kcal/mol
  broken: C-C in CCCNc1cccc(C(N)=O)c1 89.9, O-O in OO 50.1
  formed: C-O in CO 91.8, C-O in NC(=O)c1cccc(NCCO)c1 95.6

COC(=O)c1ccnc(C(=O)O)c1 + [H][H] → O=C(O)c1ccnc(C(=O)O)c1 + C: ΔH -21.9 kcal/mol
  broken: O-C in COC(=O)c1ccnc(C(=O)O)c1 90.2, H-H in [H][H] 104.1
  formed: O-H in O=C(O)c1ccnc(C(=O)O)c1 111.5, C-H in C 104.7

[N-]=[N+]=NCC(=O)CC=O + S → O=CCC(=O)S + CN=[N+]=[N-]: ΔH -0.7 kcal/mol
  broken: C-C in [N-]=[N+]=NCC(=O)CC=O 74.7, S-H in S 90.9
  formed: C-S in O=CCC(=O)S 74.4, C-H in CN=[N+]=[N-] 91.9

C1=C(c2ccccc2)C1 + O → OC1=CC1 + c1ccccc1: ΔH 17.6 kcal/mol
  broken: C-C in C1=C(c2ccccc2)C1 117.8, O-H in O 118.6
  formed: C-O in OC1=CC1 106.2, C-H in c1ccccc1 112.6